Distorted molecules, computed positions (Å) and forces (eV/Å, ±0.009). Atoms in the order of the SMILES, hydrogens last

# CC(C)C/C=C/C(=O)N=[N+]=[N-]

Energy above the relaxed shape: 0.354 eV

22
positions, forces
C 1.768 1.131 -0.175 -0.014 0.087 0.118
C 1.788 -0.270 0.422 -1.440 3.797 4.193
C 2.819 -0.369 1.538 -0.043 0.100 0.117
C 0.405 -0.667 0.952 -0.055 0.071 0.087
C -0.628 -0.740 -0.120 -0.003 0.016 0.010
C -1.743 -0.005 -0.157 -0.014 -0.003 -0.001
C -2.697 -0.149 -1.268 0.020 -0.024 -0.037
O -2.586 -0.899 -2.210 -0.005 0.023 0.030
N -3.807 0.735 -1.098 -0.013 0.002 0.002
N -4.630 0.628 -2.034 0.036 -0.002 0.022
N -5.419 0.599 -2.831 -0.023 -0.001 -0.018
H 1.058 1.209 -0.996 -0.023 0.002 -0.024
H 1.481 1.861 0.587 0.008 0.002 -0.037
H 2.753 1.407 -0.548 0.007 -0.005 -0.003
H 2.027 -0.895 -0.271 1.541 -3.990 -4.433
H 2.568 0.320 2.348 0.028 -0.028 -0.013
H 3.813 -0.108 1.177 0.008 -0.004 -0.009
H 2.860 -1.375 1.954 0.005 -0.010 -0.005
H 0.096 0.043 1.723 -0.024 -0.013 0.011
H 0.484 -1.649 1.426 0.001 -0.009 0.006
H -0.456 -1.434 -0.938 -0.007 -0.005 -0.013
H -1.987 0.713 0.615 0.008 -0.007 -0.002

# CC(=O)OC[C@@H](C)N[N+](=O)[O-]

Energy above the relaxed shape: 7.380 eV

21
positions, forces
C -0.360 -2.925 1.519 -0.421 -7.984 5.997
C -0.428 -2.072 0.545 -0.698 8.948 -11.071
O -1.313 -1.797 -0.294 1.036 -1.466 2.481
O 0.776 -1.336 0.352 0.021 -0.757 0.613
C 0.961 -0.395 -0.736 -8.817 0.737 1.748
C 0.453 1.038 -0.332 12.236 -0.476 -0.140
C 1.149 2.037 -1.463 -0.228 4.135 10.422
N -0.792 1.095 -0.202 -10.922 -1.461 0.095
N -1.354 2.078 0.698 -21.079 -23.787 -9.463
O -2.677 1.746 0.943 3.970 2.150 -0.025
O -0.662 2.754 0.942 18.314 22.878 10.037
H 0.387 -3.727 1.236 -0.621 0.842 0.377
H -1.345 -3.489 1.684 1.437 1.138 -0.068
H 0.025 -2.460 2.405 0.053 0.039 0.629
H 0.301 -0.574 -1.611 0.407 -0.882 0.444
H 1.870 -0.405 -1.024 6.372 -0.095 -1.425
H 1.045 1.214 0.667 -0.994 0.114 -1.386
H 2.213 1.993 -1.324 0.301 0.250 -0.357
H 0.646 3.124 -1.090 1.807 -2.716 -1.545
H 0.759 1.722 -2.246 -2.969 -2.284 -7.631
H -1.455 0.322 -0.384 0.792 0.678 0.266

# [O-]/[O+]=C/CCO

Energy above the relaxed shape: 1.359 eV

12
positions, forces
O 2.480 -2.321 0.155 -0.561 0.860 0.215
O 1.724 -1.128 0.620 8.078 -7.326 7.466
C 1.077 -0.593 -0.112 -7.746 5.457 -9.553
C 0.334 0.581 0.389 -0.183 2.892 0.368
C -1.189 0.513 0.218 2.704 -1.374 -3.039
O -1.398 0.317 -1.237 -0.461 0.635 1.720
H 0.928 -0.906 -1.233 0.511 0.317 2.104
H 0.622 0.836 1.452 -0.373 -0.649 -1.042
H 0.672 1.488 -0.200 -0.253 -0.981 0.386
H -1.662 1.308 0.659 -1.068 2.394 0.411
H -1.524 -0.325 0.703 -0.936 -2.234 1.147
H -2.348 0.185 -1.339 0.287 0.011 -0.184

# C#C/C=C/C=C/C=C/c1ccncc1

Energy above the relaxed shape: 1.439 eV

25
positions, forces
C 0.933 -3.374 6.247 -3.627 3.435 -6.527
C 0.368 -2.846 5.224 3.139 -3.002 5.426
C -0.226 -2.310 4.094 1.292 1.338 -0.903
C 0.473 -1.654 3.115 -0.620 -1.073 1.274
C -0.148 -1.079 2.008 -0.810 1.246 -2.375
C 0.530 -0.479 0.982 -0.053 0.321 0.111
C -0.042 0.168 -0.178 -5.738 -2.543 2.434
C 0.531 0.716 -1.185 3.491 1.157 -3.001
C -0.034 1.266 -2.438 2.246 0.189 2.265
C 0.826 1.859 -3.330 2.930 1.781 -3.007
C 0.351 2.499 -4.506 -3.791 -2.057 2.653
N -1.037 2.501 -4.739 2.912 0.975 -1.014
C -1.799 2.010 -3.810 -1.455 0.069 0.377
C -1.338 1.457 -2.622 -2.266 -0.559 -1.178
H 1.359 -3.838 7.035 1.051 -1.072 1.957
H -1.268 -2.229 4.086 -1.537 -0.237 -0.176
H 1.526 -1.574 3.166 0.973 -0.128 0.153
H -1.236 -1.095 1.894 0.222 -0.122 0.317
H 1.597 -0.423 0.990 0.721 -0.143 0.353
H -1.221 0.028 -0.267 2.332 0.451 0.419
H 1.641 0.733 -1.170 -0.611 0.161 -0.023
H 1.966 1.914 -3.240 -1.799 -0.471 0.391
H 0.913 2.964 -5.243 1.168 0.622 -0.980
H -2.883 2.094 -4.005 0.625 -0.196 0.214
H -2.036 0.989 -1.986 -0.794 -0.142 0.840

# C[S@@](=O)[C@H](O)CC(=O)CF

Energy above the relaxed shape: 0.163 eV

19
positions, forces
C 0.636 2.626 1.228 0.980 0.198 -1.037
S 0.677 0.860 1.321 -0.495 -0.762 1.020
O 0.063 0.496 2.663 0.368 0.119 -0.788
C -0.762 0.515 0.173 0.248 1.165 0.724
O -1.898 0.797 0.950 0.141 -0.325 -0.655
C -0.651 -0.904 -0.320 0.300 0.117 1.006
C 0.467 -1.087 -1.304 -0.086 0.556 0.545
O 1.166 -0.168 -1.674 -0.016 -0.178 -0.080
C 0.707 -2.468 -1.811 0.994 -0.400 -0.782
F -0.264 -3.353 -1.434 -0.025 -0.184 0.419
H -0.358 2.994 1.406 -0.430 0.105 -0.007
H 1.006 2.852 0.190 -0.343 0.126 1.034
H 1.332 2.995 1.990 -0.135 -0.037 -0.290
H -0.662 1.259 -0.626 -0.235 -0.313 0.047
H -1.677 0.572 1.876 0.242 -0.040 -0.104
H -0.539 -1.580 0.554 -0.003 0.146 -0.545
H -1.578 -1.153 -0.784 -0.780 -0.436 -0.402
H 0.703 -2.436 -2.897 0.071 0.101 -0.180
H 1.726 -2.799 -1.508 -0.795 0.042 0.077

# CC(=O)CCC[C@@H](C)Cl

Energy above the relaxed shape: 5.911 eV

22
positions, forces
C 0.282 3.060 1.530 -5.884 3.923 3.713
C -0.012 2.051 0.586 1.943 -3.224 0.365
O -0.979 1.988 -0.086 -2.546 0.288 -1.626
C 1.056 0.995 0.541 1.910 -2.635 1.628
C 0.801 -0.432 -0.189 -2.714 9.128 -3.949
C -0.449 -1.057 0.376 13.724 -8.390 -3.360
C -0.637 -2.294 -0.582 2.548 1.032 3.495
C -1.208 -2.031 -1.831 9.500 -5.688 -5.190
Cl 0.886 -3.483 -0.779 -1.708 1.547 0.480
H 1.027 3.668 1.354 4.393 2.632 -1.811
H 0.379 3.023 2.619 -0.007 -1.782 -0.093
H -0.599 3.878 1.559 1.413 -1.794 -0.565
H 1.981 1.521 0.196 -0.489 -0.630 0.166
H 1.267 0.672 1.629 -0.125 0.977 -1.157
H 0.472 0.219 -1.277 0.737 -2.419 2.184
H 1.720 -0.857 -0.469 0.695 -1.412 0.389
H 0.089 -1.316 1.255 -1.148 -1.196 1.782
H -1.181 -0.556 0.447 -9.644 6.900 0.839
H -1.289 -2.777 -0.007 -2.359 -3.331 1.934
H -1.340 -3.024 -2.275 -0.914 0.222 -0.102
H -1.945 -1.482 -1.874 -7.347 5.576 -0.319
H -0.320 -1.712 -2.545 -1.980 0.275 1.194